## Conformers, computed (gas phase, atoms numbered as in the SMILES, hydrogens last, ±0.4 kJ/mol)

### C#C[C@H]1CCC[C@@H]([N+](=O)[O-])C1

conformer: shape | energy above the lowest (kJ/mol)
1: C6-C7-N8-O9 -120°; C2 on C3 equatorial; N8 on C7 equatorial | 0.0
2: C6-C7-N8-O9 54° | 24.6
3: C6-C7-N8-O9 -114° | 25.8
4: C6-C7-N8-O9 60° | 26.7

### C#C[C@H]1CCC[C@H](c2ccccc2)C1

1: C6-C7-C8-C9 -61°; C2 on C3 axial; C8 on C7 equatorial | 0.0
2: C6-C7-C8-C9 -177°; C2 on C3 equatorial; C8 on C7 axial | 9.9
3: C6-C7-C8-C9 -53°; C2 on C3 equatorial; C8 on C7 axial | 16.7
4: C6-C7-C8-C9 -55° | 25.9
5: C6-C7-C8-C9 -73° | 28.5

### C#C[C@H]1CCC[C@@H](c2ccccc2)C1

1: C6-C7-C8-C9 -118°; C2 on C3 equatorial; C8 on C7 equatorial | 0.0
2: C6-C7-C8-C9 0°; C2 on C3 axial; C8 on C7 axial | 16.9
3: C6-C7-C8-C9 -122° | 26.5
4: C6-C7-C8-C9 -123° | 29.4

### C1C[C@H](C2CC2)C[C@H](C2CC2)C1

1: C2-C3-C4-C5 153°; C7-C8-C9-C10 154°; C4 on C3 equatorial; C9 on C8 equatorial | 0.0
2: C2-C3-C4-C5 -80°; C7-C8-C9-C10 153°; C4 on C3 equatorial; C9 on C8 equatorial | 6.8
3: C2-C3-C4-C5 83°; C7-C8-C9-C10 -79°; C4 on C3 equatorial; C9 on C8 equatorial | 7.0
4: C2-C3-C4-C5 -44°; C7-C8-C9-C10 29°; C4 on C3 equatorial; C9 on C8 equatorial | 13.8
5: C2-C3-C4-C5 -45°; C7-C8-C9-C10 -79°; C4 on C3 equatorial; C9 on C8 equatorial | 14.1

### C1C[C@H](C2CC2)C[C@@H](C2CC2)C1

1: C2-C3-C4-C5 85°; C7-C8-C9-C10 -152°; C4 on C3 equatorial; C9 on C8 axial | 0.0
2: C2-C3-C4-C5 -45°; C7-C8-C9-C10 -153°; C4 on C3 equatorial; C9 on C8 axial | 7.3
3: C2-C3-C4-C5 -80°; C7-C8-C9-C10 -151°; C4 on C3 equatorial; C9 on C8 axial | 7.5

### C=C[C@H]1CCC[C@H](C(=O)OC)C1

1: C1-C2-C3-C4 121°; C6-C7-C8-O9 -132°; C7-C8-O10-C11 179°; C2 on C3 equatorial; C8 on C7 axial | 0.0
2: C1-C2-C3-C4 -1°; C6-C7-C8-O9 9°; C7-C8-O10-C11 -178°; C2 on C3 equatorial; C8 on C7 axial | 1.2
3: C1-C2-C3-C4 123°; C6-C7-C8-O9 -16°; C7-C8-O10-C11 177° | 23.0
4: C1-C2-C3-C4 113°; C6-C7-C8-O9 -39°; C7-C8-O10-C11 177° | 23.4